Tautomeric equilibria (calculated, gas phase, 298.15 K, ±1.6 kJ/mol):

{"tautomer_a": "S=C1C=CC(Br)=CC1", "tautomer_b": "Sc1ccc(Br)cc1", "delta_h_a_to_b_kj_per_mol": -106, "delta_g_a_to_b_kj_per_mol": -107}
{"tautomer_a": "S=C1C=CC(Cl)=CC1", "tautomer_b": "Sc1ccc(Cl)cc1", "delta_h_a_to_b_kj_per_mol": -106, "delta_g_a_to_b_kj_per_mol": -107}
{"tautomer_a": "C#CC1=CC=CC(=O)C1", "tautomer_b": "C#Cc1cccc(O)c1", "delta_h_a_to_b_kj_per_mol": -71, "delta_g_a_to_b_kj_per_mol": -68}
{"tautomer_a": "CSC1=CC=CC(=S)C1", "tautomer_b": "CSc1cccc(S)c1", "delta_h_a_to_b_kj_per_mol": -98, "delta_g_a_to_b_kj_per_mol": -97}